A distorted molecule: calculated positions (Å) and forces (eV/Å, ±0.009); atoms in the order of the SMILES, hydrogens last

# OC[C@H](CF)[C@@H]1CO1

Energy above the relaxed shape: 1.379 eV

atom x y z Fx Fy Fz
O1 -1.273 -1.222 -1.351 0.408 -0.190 0.390
C2 -0.895 -1.528 -0.019 0.356 0.510 0.770
C3 -0.089 -0.312 0.644 -6.770 -0.238 0.732
C4 -1.109 0.935 0.459 0.907 -1.281 0.477
F5 -0.672 1.925 1.331 -0.053 0.390 -0.036
C6 1.168 -0.136 0.048 3.059 1.686 0.465
C7 1.787 1.171 -0.316 -9.972 0.734 -0.430
O8 1.276 0.205 -1.282 0.270 -0.019 -1.415
H9 -0.469 -0.865 -1.740 -0.151 0.043 -0.389
H10 -1.814 -1.804 0.534 0.408 0.628 -0.184
H11 -0.266 -2.410 0.071 0.268 -0.279 -0.414
H12 -0.094 -0.543 1.724 0.531 0.281 -0.426
H13 -2.160 0.670 0.813 1.400 0.195 -0.989
H14 -1.008 1.312 -0.590 -0.619 -0.286 0.981
H15 1.915 -0.791 0.397 0.825 -1.293 0.161
H16 1.031 2.087 -0.323 2.354 -1.807 0.352
H17 2.730 1.260 -0.339 6.782 0.927 -0.047